Calculated acidities of ON=COc1nnsn1 (gas phase, 298.15 K, machine-learned potential, ±2 kJ/mol):

ion formed: atom; deprotonation enthalpy (kJ/mol)
[O-]N=COc1nnsn1: O; 1469.8